## Reaction thermochemistry (calculated, isolated molecules, 298.15 K, ±0.7 kcal/mol)

| reaction | heat of reaction (kcal/mol) | Gibbs energy of reaction (kcal/mol) |
| --- | --- | --- |
| CC(=O)OCC(O)CF → CC(=O)OC=CCF + water, O | 11.9 | -0.3 |
| CC(=O)OC1CC=CCC1CF → CC(=O)OC=CCF + 1,3-butadiene, C=CC=C | 42.8 | 27.6 |
| NCc1cc(NCCc2ccccc2)ccc1[N+](=O)[O-] + water, O → NCc1cccc(NCCc2ccccc2)c1 + nitric acid, O[N+](=O)[O-] | 31.1 | 28.8 |
| NCc1ccc([N+](=O)[O-])c(NCCc2ccccc2)c1 + water, O → NCc1cccc(NCCc2ccccc2)c1 + nitric acid, O[N+](=O)[O-] | 33.1 | 31.4 |
| CCc1cccc(C=CCC(C)CCl)c1 + hydrogen chloride, Cl → CCc1cccc(C=CCC(C)C)c1 + chlorine, ClCl | 29.4 | 28.3 |
| CCc1cccc(C=CCC(C)C)c1[N+](=O)[O-] + water, O → CCc1cccc(C=CCC(C)C)c1 + nitric acid, O[N+](=O)[O-] | 27.0 | 25.1 |
| CN(C)c1cccc(C#N)c1Cl + hydrogen chloride, Cl → CN(C)c1cccc(C#N)c1 + chlorine, ClCl | 24.7 | 23.5 |
| CN(CCl)c1cccc(C#N)c1 + hydrogen chloride, Cl → CN(C)c1cccc(C#N)c1 + chlorine, ClCl | 32.4 | 31.5 |
| O=[N+]([O-])c1cc(C(Br)CO)ccn1 + water, O → OCC(Br)c1ccncc1 + nitric acid, O[N+](=O)[O-] | 27.8 | 26.3 |
| NC(CO)c1ccncc1 + hydrogen bromide, Br → OCC(Br)c1ccncc1 + ammonia, N | -3.4 | -4.0 |
| N#CCOCc1cccc(Cl)c1 + hydrogen chloride, Cl → N#CCOCc1ccccc1 + chlorine, ClCl | 29.1 | 28.5 |
| N#CCOCc1ccccc1Cl + hydrogen chloride, Cl → N#CCOCc1ccccc1 + chlorine, ClCl | 28.8 | 28.0 |